Tautomeric equilibria (computed, gas phase, 298.15 K, ±1.2 kJ/mol)

tautomer A: tautomer B | ΔH (A to B) (kJ/mol) | ΔG (A to B) (kJ/mol) | B at equilibrium (%)
O=[N+]([O-])c1cnc[nH]1: O=[N+]([O-])c1c[nH]cn1 | 0 | -1 | 57
O=[N+]([O-])c1cnc[nH]1: O=[N+]([O-])C1C=NC=N1 | 90 | 88 | <1
O=[N+]([O-])c1cnc[nH]1: [O-][N+](O)=C1C=NC=N1 | 74 | 74 | <1
OB(O)c1cnc[nH]1: OB(O)c1c[nH]cn1 | -1 | 0 | 50
OCCc1cnc[nH]1: OCCc1c[nH]cn1 | -6 | -4 | 86
Oc1cnc[nH]1: O=C1CN=CN1 | -39 | -39 | >99
Oc1cnc[nH]1: O=C1CNC=N1 | -16 | -16 | >99
Oc1cnc[nH]1: Oc1c[nH]cn1 | -21 | -20 | >99
Oc1cnc[nH]1: OC1=NC=NC1 | 8 | 10 | 2
Sc1cnc[nH]1: SC1=NC=NC1 | 47 | 47 | <1
Sc1cnc[nH]1: S=C1CNC=N1 | 47 | 46 | <1
Sc1cnc[nH]1: S=C1CN=CN1 | 16 | 17 | <1
c1ccc(-c2cnc[nH]2)cc1: c1ccc(-c2c[nH]cn2)cc1 | -5 | -4 | 85